# Computed bonds broken and formed (isolated molecules, 298.15 K, bond dissociation enthalpies in kcal/mol, ±0.5 kcal/mol)

FC(F)(F)c1ccc(Cl)cc1 + N (ammonia) -> NC(F)(F)F + Clc1ccccc1 (chlorobenzene): ΔH 0.1 kcal/mol
  broken: C-C in FC(F)(F)c1ccc(Cl)cc1 110.6, N-H in N (ammonia) 107.2
  formed: C-N in NC(F)(F)F 104.3, C-H in Clc1ccccc1 (chlorobenzene) 113.4

COCC(=O)N(C)C + C (methane) -> CCOC + CN(C)C=O (N,N-dimethylformamide): ΔH 3.3 kcal/mol
  broken: C-C in COCC(=O)N(C)C 80.1, C-H in C (methane) 104.7
  formed: C-C in CCOC 87.2, C-H in CN(C)C=O (N,N-dimethylformamide) 94.3

C=CC(OCC=COC(C)=O)C(=C)C + C (methane) -> C=CC(OCC=CC)C(=C)C + CC(=O)O (acetic acid): ΔH -6.0 kcal/mol
  broken: C-O in C=CC(OCC=COC(C)=O)C(=C)C 100.8, C-H in C (methane) 104.7
  formed: C-C in C=CC(OCC=CC)C(=C)C 102.2, O-H in CC(=O)O (acetic acid) 109.3

BrC=COc1ccccc1 + OO (hydrogen peroxide) -> OC(=CBr)Oc1ccccc1 + O (water): ΔH -71.2 kcal/mol
  broken: C-H in BrC=COc1ccccc1 107.4, O-O in OO (hydrogen peroxide) 50.1
  formed: C-O in OC(=CBr)Oc1ccccc1 110.1, H-O in O (water) 118.6